Reaction enthalpies from bond strengths (calculated, isolated molecules, 298.15 K, bond dissociation enthalpies in kcal/mol, machine-learned potential, ±0.6 kcal/mol)

CC(=O)c1ccccc1C(C)(C)C + F -> CC(=O)c1ccccc1F + CC(C)C: ΔH 5.8 kcal/mol
  broken: C-C in CC(=O)c1ccccc1C(C)(C)C 90.1, F-H in F 136.3
  formed: C-F in CC(=O)c1ccccc1F 123.8, C-H in CC(C)C 96.8